**Computed geometry (isolated molecules, Å, at the energy minimum)**

**O=CN(COc1ccccc1)CC1CCC1, C13H17NO2**

Rotational constants (GHz): 0.881, 0.282, 0.238

33
O=CN(COc1ccccc1)CC1CCC1
C -0.032 2.747 -0.334
C -1.327 -4.197 0.538
H -2.731 -0.625 0.186
C 1.684 0.594 -2.477
C -0.105 3.739 0.848
H -0.959 2.311 -0.701
H 1.555 -1.428 0.068
H 2.644 0.616 0.612
H 1.321 -0.200 -3.146
H -3.268 -4.749 1.263
H -4.178 -2.451 1.036
C -3.152 -2.658 0.765
C 2.047 1.159 -0.125
C 1.181 3.095 1.409
H 0.527 3.161 -1.173
H 0.271 1.140 1.095
C 1.053 -1.019 -0.812
N 1.647 0.219 -1.165
C -2.353 -1.632 0.292
C -2.643 -3.950 0.893
H 1.148 -1.720 -1.645
O -0.324 -0.812 -0.518
C -1.028 -1.888 -0.062
H 2.070 3.612 1.045
H 1.263 2.958 2.485
H -0.081 4.802 0.621
O 2.084 1.661 -2.887
H 2.686 1.895 -0.610
C -0.508 -3.174 0.058
H -0.919 -5.194 0.629
H -0.961 3.531 1.488
C 0.878 1.855 0.538
H 0.511 -3.398 -0.215

**O=C(Nc1cccnc1)Nc1cccc(NC(=O)c2nnno2)c1, C14H11N7O3**

Rotational constants (GHz): 0.434, 0.085, 0.071

35
O=C(Nc1cccnc1)Nc1cccc(NC(=O)c2nnno2)c1
C 1.666 -1.177 -1.918
N -3.948 3.928 3.409
C 1.636 0.528 -3.586
C -1.001 1.415 0.440
C 3.023 -4.543 -1.060
C 0.798 1.298 -2.800
H -1.930 0.643 2.950
N 2.056 -2.422 -1.390
N -0.464 1.658 -0.806
H 0.461 2.265 -3.150
C -3.945 2.982 4.354
H -3.250 4.474 1.558
H -4.531 3.188 5.239
O 3.772 -5.554 -1.445
N 2.946 -5.947 0.505
N 3.684 -6.466 -0.359
C -3.236 3.695 2.314
C 2.860 -3.350 -1.958
H 1.950 0.901 -4.550
O 3.411 -3.304 -3.035
C 2.086 -0.719 -3.163
O -0.797 0.404 1.081
H -0.694 2.527 -1.254
N -1.797 2.450 0.876
H -1.906 3.248 0.275
H 2.738 -1.317 -3.776
H 1.696 -2.658 -0.476
C -2.491 1.552 3.080
C 0.385 0.826 -1.549
H -3.266 1.062 5.018
C -3.237 1.796 4.226
N 2.491 -4.710 0.111
H 0.503 -0.785 -0.144
C 0.820 -0.417 -1.107
C -2.491 2.532 2.091

**CC(C)c1ccc(Br)cc1, C9H11Br**

Rotational constants (GHz): 3.307, 0.361, 0.350

21
CC(C)c1ccc(Br)cc1
H -1.045 -3.126 -0.482
Br -2.599 -3.479 1.996
C -0.105 0.069 0.238
H 0.673 2.565 -2.023
C -1.594 -2.044 1.287
H 0.270 -1.263 -1.410
H 2.285 0.032 -1.217
C 2.171 0.837 -0.491
H -0.676 1.116 2.018
C -0.961 -2.196 0.060
C 0.701 1.216 -0.328
H 0.639 2.036 0.391
C -0.222 -1.138 -0.454
H 2.748 1.691 -0.847
C 0.117 1.703 -1.653
C -0.753 0.189 1.465
H -1.996 -0.755 2.951
H 2.599 0.501 0.453
H -0.928 1.987 -1.541
H 0.173 0.919 -2.410
C -1.499 -0.859 1.998